Computed reaction enthalpies from bond strengths (gas phase, 298.15 K, bond dissociation enthalpies in kJ/mol, from a machine-learned potential, ±2 kJ/mol):

CCCCCCCC(F)(F)F + hydrogen sulfide (S) → FC(F)(F)CCCS + butane (CCCC): ΔH 14 kJ/mol
  broken: C-C in CCCCCCCC(F)(F)F 371, S-H in hydrogen sulfide (S) 380
  formed: C-S in FC(F)(F)CCCS 313, C-H in butane (CCCC) 424